Conformers of CCO[C@@H]1[C@@H](S)[C@@]2(CNC3CCCC3)CC[C@]2(/C=N/O)[C@@H]1P(C)C, calculated (isolated molecules, atoms numbered as in the SMILES, hydrogens last, ±0.4 kJ/mol)

| conformer | shape | relative energy (kJ/mol) |
| --- | --- | --- |
| 1 | C1-C2-O3-C4 -82°; C2-O3-C4-C5 -77°; C4-C5-S6-H32 82°; C5-C7-C8-N9 73°; C7-C8-N9-C10 -171° | 0.00 |
| 2 | C1-C2-O3-C4 -178°; C2-O3-C4-C5 -76°; C4-C5-S6-H32 -53°; C5-C7-C8-N9 -170°; C7-C8-N9-C10 -155° | 2.57 |
| 3 | C1-C2-O3-C4 -81°; C2-O3-C4-C5 -76°; C4-C5-S6-H32 -163°; C5-C7-C8-N9 75°; C7-C8-N9-C10 -166° | 2.59 |
| 4 | C1-C2-O3-C4 -81°; C2-O3-C4-C5 -76°; C4-C5-S6-H32 -165°; C5-C7-C8-N9 74°; C7-C8-N9-C10 -166° | 2.65 |
| 5 | C1-C2-O3-C4 -179°; C2-O3-C4-C5 -77°; C4-C5-S6-H32 -49°; C5-C7-C8-N9 -169°; C7-C8-N9-C10 -170° | 5.77 |